Reaction enthalpies from bond strengths (computed, isolated molecules, 298.15 K, bond dissociation enthalpies in kJ/mol, machine-learned potential, ±3 kJ/mol)

C#CCC1C(=O)OCC1c1cccs1 + hydrogen fluoride (F) -> fluoroacetylene (C#CF) + CC1C(=O)OCC1c1cccs1; broken C-C in C#CCC1C(=O)OCC1c1cccs1 525.9, F-H in hydrogen fluoride (F) 570.3; formed C-F in fluoroacetylene (C#CF) 542.4, C-H in CC1C(=O)OCC1c1cccs1 428.2; ΔH 1096.2 - 970.6 = 125.6 kJ/mol